# Conformers (calculated, gas phase, atoms numbered as in the SMILES, hydrogens last, machine-learned potential, ±0.4 kJ/mol)

## O=C(c1cccc2ncncc12)[C@@H]1CCC[C@H](C(F)(F)F)C1

{"conformer": "1", "shape": "O1-C2-C3-C4 144°; O1-C2-C13-C14 110°; C16-C17-C18-F19 -62°; C2 on C13 equatorial; C18 on C17 equatorial", "relative_energy_kj_per_mol": 0.0}
{"conformer": "2", "shape": "O1-C2-C3-C4 -143°; O1-C2-C13-C14 12°; C16-C17-C18-F19 58°; C2 on C13 equatorial; C18 on C17 equatorial", "relative_energy_kj_per_mol": 0.6}
{"conformer": "3", "shape": "O1-C2-C3-C4 -151°; O1-C2-C13-C14 76°; C16-C17-C18-F19 59°; C2 on C13 equatorial; C18 on C17 equatorial", "relative_energy_kj_per_mol": 1.7}
{"conformer": "4", "shape": "O1-C2-C3-C4 144°; O1-C2-C13-C14 74°; C16-C17-C18-F19 178°; C2 on C13 equatorial; C18 on C17 equatorial", "relative_energy_kj_per_mol": 2.0}
{"conformer": "5", "shape": "O1-C2-C3-C4 50°; O1-C2-C13-C14 38°; C16-C17-C18-F19 58°; C2 on C13 equatorial; C18 on C17 equatorial", "relative_energy_kj_per_mol": 7.4}

## CN(C)[C@@H]1CC[C@@H]([N+](=O)[O-])C1

{"conformer": "1", "shape": "C1-N2-C4-C5 178°; C6-C7-N8-O9 69°", "relative_energy_kj_per_mol": 0.0}
{"conformer": "2", "shape": "C1-N2-C4-C5 -176°; C6-C7-N8-O9 54°", "relative_energy_kj_per_mol": 2.3}
{"conformer": "3", "shape": "C1-N2-C4-C5 -177°; C6-C7-N8-O9 143°", "relative_energy_kj_per_mol": 7.7}
{"conformer": "4", "shape": "C1-N2-C4-C5 65°; C6-C7-N8-O9 66°", "relative_energy_kj_per_mol": 8.4}
{"conformer": "5", "shape": "C1-N2-C4-C5 -77°; C6-C7-N8-O9 -118°", "relative_energy_kj_per_mol": 8.5}